Computed vibrations (gas phase, harmonic)

CC(=O)Nc1nccc(C(C)(C)C)n1, C10H15N3O

Vibrational wavenumbers, cm⁻¹: 25, 45, 79, 108, 121, 197, 207, 226, 230, 271, 311, 313, 322, 323, 361, 383, 400, 468, 481, 543, 566, 570, 699, 713, 722, 729, 815, 828, 850, 878, 952, 958, 966, 997, 1008, 1032, 1033, 1051, 1057, 1066, 1129, 1193, 1226, 1247, 1266, 1292, 1326, 1337, 1394, 1398, 1413, 1426, 1436, 1458, 1480, 1480, 1484, 1495, 1498, 1507, 1512, 1530, 1534, 1613, 1636, 1761, 3031, 3032, 3036, 3068, 3106, 3108, 3110, 3114, 3129, 3132, 3146, 3175, 3176, 3241, 3601
Zero-point energy: 153.2 kcal/mol
Entropy at 298.15 K (vibrations below 60 cm^-1 counted as 60): 489.6 J/(mol K)
Rotational constants (GHz): 1.137, 0.468, 0.358

C[C@@](CCCO)(COc1ccccc1F)c1nnn(B(O)O)n1, C13H18BFN4O4

Vibrational wavenumbers, cm⁻¹: 11, 19, 25, 32, 44, 55, 79, 88, 111, 127, 133, 148, 183, 198, 205, 230, 248, 257, 281, 285, 292, 300, 357, 376, 378, 438, 460, 462, 489, 519, 523, 553, 572, 579, 598, 622, 637, 656, 663, 721, 730, 757, 774, 794, 810, 853, 857, 895, 914, 938, 951, 974, 983, 994, 1006, 1027, 1055, 1058, 1071, 1074, 1085, 1102, 1108, 1134, 1167, 1176, 1194, 1197, 1212, 1226, 1243, 1248, 1257, 1263, 1291, 1295, 1311, 1316, 1339, 1348, 1356, 1398, 1410, 1414, 1429, 1454, 1457, 1480, 1492, 1495, 1499, 1510, 1513, 1529, 1535, 1551, 1555, 1640, 1661, 3001, 3012, 3019, 3042, 3047, 3054, 3068, 3080, 3103, 3130, 3153, 3193, 3206, 3217, 3222, 3813, 3861, 3877
Zero-point energy: 203.7 kcal/mol
Entropy at 298.15 K (vibrations below 60 cm^-1 counted as 60): 659.2 J/(mol K)
Rotational constants (GHz): 0.272, 0.171, 0.124

CCOB(O)n1nnc(/N=C/[C@@H]2C[C@@H]2[N+](=O)[O-])n1, C7H11BN6O4

Vibrational wavenumbers, cm⁻¹: 14, 28, 38, 45, 60, 76, 84, 96, 122, 166, 197, 229, 247, 266, 291, 336, 350, 393, 421, 456, 460, 515, 578, 626, 653, 668, 690, 718, 750, 788, 797, 820, 834, 866, 886, 897, 945, 1000, 1019, 1033, 1036, 1085, 1098, 1107, 1131, 1133, 1138, 1193, 1197, 1206, 1227, 1248, 1260, 1332, 1337, 1361, 1392, 1398, 1409, 1422, 1426, 1436, 1479, 1496, 1507, 1516, 1552, 1572, 1610, 1691, 3048, 3071, 3118, 3128, 3131, 3144, 3158, 3197, 3245, 3261, 3805
Zero-point energy: 135.5 kcal/mol
Entropy at 298.15 K (vibrations below 60 cm^-1 counted as 60): 569.1 J/(mol K)
Rotational constants (GHz): 1.180, 0.135, 0.131